Heats of reaction (computed, isolated molecules, 298.15 K, machine-learned potential, ±4 kJ/mol):

| reaction | heat of reaction (kJ/mol) | Gibbs energy of reaction (kJ/mol) |
| --- | --- | --- |
| CCOc1nc(OCNC(F)F)ncc1F + O[N+](=O)[O-] (nitric acid) -> CCOc1nc(OCNC(F)F)nc([N+](=O)[O-])c1F + O (water) | -83.1 | -79.3 |
| CCOc1nc(OCNC(F)F)ncc1F + ClCl (chlorine) -> CCOc1nc(OCNC(F)F)nc(Cl)c1F + Cl (hydrogen chloride) | -124.0 | -121.5 |
| CCOc1nc(OCNC(F)F)ncc1F + ClCl (chlorine) -> CCOc1nc(OC(Cl)NC(F)F)ncc1F + Cl (hydrogen chloride) | -112.9 | -111.2 |
| CCOc1nc(OCNC(F)F)ncc1F + ClCl (chlorine) -> Fc1cnc(OCNC(F)F)nc1OCCCl + Cl (hydrogen chloride) | -104.1 | -104.0 |
| CCOc1nc(OCNC(F)F)ncc1F + C (methane) -> CC (ethane) + COc1nc(OCNC(F)F)ncc1F | 20.3 | 16.7 |